## Geometry and vibrations of CC(C)(C)CNC(=O)NCc1ccccc1, C13H20N2O, computed (gas phase, Å, at the energy minimum)

36
CC(C)(C)CNC(=O)NCc1ccccc1 C13H20N2O
C -1.76 -0.14 1.06
C 0.54 -0.95 -2.30
N 1.15 0.62 0.91
H -2.03 1.30 3.37
C 2.71 -0.65 -1.04
H -1.78 -3.42 -2.17
H 0.58 2.19 2.08
H 0.94 -0.31 0.58
H 3.19 1.37 -1.41
H -2.36 2.21 -0.23
H -1.21 -0.62 0.26
C -0.61 -1.66 -2.60
H 3.44 -0.83 -1.83
H -1.70 2.90 2.70
H -2.81 -0.09 0.75
O 1.99 2.63 0.23
C 1.17 -2.62 -0.70
C -0.88 -2.86 -1.94
H -1.71 -0.77 1.95
H 0.24 0.60 2.77
H 3.14 -1.04 -0.11
C 0.02 -3.34 -0.99
C 1.88 1.43 0.08
C -1.23 1.27 1.35
N 2.51 0.78 -0.97
C 0.21 1.19 1.85
C -2.07 1.90 2.46
C -1.32 2.12 0.09
H 1.87 -2.99 0.04
H -1.31 -1.28 -3.33
H -3.11 1.98 2.16
H 0.73 -0.00 -2.79
H -0.18 -4.27 -0.48
H -0.92 3.12 0.26
H -0.75 1.67 -0.73
C 1.45 -1.42 -1.36

Frequencies (harmonic, cm-1): 28, 42, 48, 63, 78, 93, 175, 205, 219, 247, 261, 274, 276, 295, 342, 345, 369, 400, 410, 416, 444, 471, 516, 536, 568, 625, 637, 694, 712, 749, 758, 777, 815, 865, 869, 923, 929, 951, 955, 960, 977, 993, 1001, 1010, 1018, 1048, 1054, 1084, 1096, 1131, 1174, 1178, 1196, 1234, 1240, 1253, 1274, 1293, 1307, 1332, 1345, 1359, 1389, 1401, 1404, 1406, 1432, 1460, 1481, 1483, 1488, 1491, 1493, 1496, 1511, 1515, 1524, 1532, 1579, 1634, 1653, 1758, 3014, 3017, 3023, 3028, 3037, 3085, 3091, 3095, 3098, 3101, 3105, 3116, 3120, 3167, 3182, 3190, 3198, 3209, 3615, 3648
Zero-point energy: 826.6 kJ/mol
Entropy at 298.15 K (vibrations below 60 cm^-1 counted as 60): 537.8 J/(mol K)
Rotational constants (GHz): 0.694, 0.419, 0.314